Tautomers, calculated (gas phase, 298.15 K, ±0.014 eV)

| tautomer A | tautomer B | ΔH (A to B) (eV) | ΔG (A to B) (eV) | B at equilibrium (%) |
| --- | --- | --- | --- | --- |
| C#CC=C=CC=C(O)O | C#CC=C=CCC(=O)O | -0.808 | -0.826 | >99 |
| C=C=CC(=C)O | C=C=CC(C)=O | -0.495 | -0.530 | >99 |
| C=C=CC(=N)O | C=C=CC(N)=O | -0.530 | -0.572 | >99 |
| C=C=CC=C(O)O | C=C=CCC(=O)O | -0.813 | -0.839 | >99 |
| C=C=CN=C(C)O | C=C=CNC(C)=O | -0.534 | -0.563 | >99 |
| C=C=CNC(=C)O | C=C=CNC(C)=O | -1.097 | -1.108 | >99 |
| C=C=COC(=C)O | C=C=COC(C)=O | -1.129 | -1.160 | >99 |
| C=C=C=[N+]([O-])O | C=C=C[N+](=O)[O-] | -1.263 | -1.226 | >99 |
| C=C(O)C=C=CC#CC | CC#CC=C=CC(C)=O | -0.491 | -0.519 | >99 |